Conformers, calculated (isolated molecules, atoms numbered as in the SMILES, hydrogens last, ±0.4 kJ/mol):

**CCCC(=O)/C=C(\O)c1ccccc1**

| conformer | shape | energy above the lowest (kJ/mol) |
| --- | --- | --- |
| 1 | C1-C2-C3-C4 68°; C2-C3-C4-O5 24°; C3-C4-C6-C7 -178°; C6-C7-O8-H23 0°; C6-C7-C9-C10 163°; hydrogen bond O8-H···O5 1.62 Å | 0.00 |
| 2 | C1-C2-C3-C4 -69°; C2-C3-C4-O5 -23°; C3-C4-C6-C7 178°; C6-C7-O8-H23 0°; C6-C7-C9-C10 161°; hydrogen bond O8-H···O5 1.62 Å | 0.02 |
| 3 | C1-C2-C3-C4 -180°; C2-C3-C4-O5 3°; C3-C4-C6-C7 -179°; C6-C7-O8-H23 0°; C6-C7-C9-C10 164°; hydrogen bond O8-H···O5 1.63 Å | 0.35 |
| 4 | C1-C2-C3-C4 -179°; C2-C3-C4-O5 82°; C3-C4-C6-C7 177°; C6-C7-O8-H23 0°; C6-C7-C9-C10 162°; hydrogen bond O8-H···O5 1.60 Å | 1.42 |
| 5 | C1-C2-C3-C4 -178°; C2-C3-C4-O5 70°; C3-C4-C6-C7 178°; C6-C7-O8-H23 0°; C6-C7-C9-C10 10°; hydrogen bond O8-H···O5 1.59 Å | 1.72 |

**C#CC/C(O)=C/C(=O)Cc1ccco1**

| conformer | shape | energy above the lowest (kJ/mol) |
| --- | --- | --- |
| 1 | C2-C3-C4-O5 179°; C3-C4-O5-H18 -180°; C4-C6-C7-O8 0°; C6-C7-C9-C10 -45°; C7-C9-C10-C11 -92°; hydrogen bond O5-H···O8 1.65 Å | 0.00 |
| 2 | C2-C3-C4-O5 179°; C3-C4-O5-H18 180°; C4-C6-C7-O8 0°; C6-C7-C9-C10 55°; C7-C9-C10-C11 91°; hydrogen bond O5-H···O8 1.65 Å | 0.06 |
| 3 | C2-C3-C4-O5 177°; C3-C4-O5-H18 180°; C4-C6-C7-O8 0°; C6-C7-C9-C10 168°; C7-C9-C10-C11 105°; hydrogen bond O5-H···O8 1.66 Å | 3.36 |
| 4 | C2-C3-C4-O5 -65°; C3-C4-O5-H18 180°; C4-C6-C7-O8 0°; C6-C7-C9-C10 32°; C7-C9-C10-C11 -113°; hydrogen bond O5-H···O8 1.66 Å | 5.94 |

**O=[N+]([O-])/C=C\C=N/OC(F)(F)F**

| conformer | shape | energy above the lowest (kJ/mol) |
| --- | --- | --- |
| 1 | O1-N2-C4-C5 -180°; C4-C5-C6-N7 -179°; C6-N7-O8-C9 180°; N7-O8-C9-F10 61° | 0.00 |
| 2 | O1-N2-C4-C5 -17°; C4-C5-C6-N7 -78°; C6-N7-O8-C9 178°; N7-O8-C9-F10 61° | 18.89 |

**O=[N+]([O-])/C=C\C=N\OC(F)(F)F**

| conformer | shape | energy above the lowest (kJ/mol) |
| --- | --- | --- |
| 1 | O1-N2-C4-C5 180°; C4-C5-C6-N7 180°; C6-N7-O8-C9 179°; N7-O8-C9-F10 -61° | 0.00 |
| 2 | O1-N2-C4-C5 147°; C4-C5-C6-N7 -65°; C6-N7-O8-C9 180°; N7-O8-C9-F10 60° | 26.94 |

**CC(=O)CC#N**

| conformer | shape | energy above the lowest (kJ/mol) |
| --- | --- | --- |
| 1 | C1-C2-C4-C5 32° | 0.00 |
| 2 | C1-C2-C4-C5 179° | 5.22 |

**CC(=O)O/N=C/C=C\N1CCCC1**

| conformer | shape | energy above the lowest (kJ/mol) |
| --- | --- | --- |
| 1 | C1-C2-O4-N5 -1°; C2-O4-N5-C6 177°; N5-C6-C7-C8 179°; C7-C8-N9-C10 178° | 0.00 |
| 2 | C1-C2-O4-N5 179°; C2-O4-N5-C6 -180°; N5-C6-C7-C8 -180°; C7-C8-N9-C10 -178° | 4.32 |